Computed geometry and vibrations of CS(=O)(=O)[C@]12C[C@@H](C(F)F)CCO[C@@H]1C2, C9H14F2O3S (isolated molecules, Å, at the energy minimum)

Frequencies (harmonic, cm-1): 55, 64, 83, 135, 146, 183, 205, 212, 231, 265, 290, 314, 328, 334, 371, 414, 442, 473, 480, 512, 521, 561, 604, 627, 727, 762, 778, 833, 851, 902, 913, 931, 972, 975, 986, 992, 1042, 1056, 1085, 1093, 1112, 1142, 1158, 1170, 1175, 1181, 1235, 1256, 1291, 1314, 1321, 1333, 1349, 1354, 1365, 1385, 1388, 1413, 1414, 1423, 1450, 1460, 1462, 1488, 1500, 1508, 1529, 3031, 3052, 3054, 3062, 3078, 3090, 3098, 3105, 3116, 3121, 3142, 3166, 3177, 3243
Zero-point energy: 612.9 kJ/mol
Entropy at 298.15 K (vibrations below 60 cm^-1 counted as 60): 492.3 J/(mol K)
Rotational constants (GHz): 0.861, 0.426, 0.362

29
CS(=O)(=O)[C@]12C[C@@H](C(F)F)CCO[C@@H]1C2
H -1.815 2.465 0.416
F 2.497 -0.652 2.507
H 1.801 2.239 -2.940
O -2.222 -0.752 -0.723
C -0.537 -1.871 0.789
H -1.847 0.191 1.055
H 1.442 -1.275 0.226
H -1.849 2.051 -1.375
C 1.334 -1.333 2.317
O 1.408 -0.306 -1.843
H 1.548 -2.395 2.427
H 1.546 1.017 0.806
C 1.275 2.269 -1.988
H -1.874 -2.742 -0.658
F 0.505 -0.975 3.342
H -0.177 -2.900 0.877
H -0.563 -1.799 -1.379
H 0.559 3.085 -1.972
C 0.559 0.563 0.887
S 0.412 0.730 -1.876
C -1.283 -1.835 -0.559
C -1.610 1.747 -0.366
H -1.244 -1.737 1.609
C 0.718 -0.977 0.985
H 1.984 2.346 -1.169
C -1.723 0.314 -0.016
C -0.350 0.866 -0.281
O -0.592 0.711 -2.897
H 0.098 0.953 1.796